# Calculated conformers (isolated molecules, atoms numbered as in the SMILES, hydrogens last, from a machine-learned potential, ±0.4 kJ/mol)

## O=C(O)CO/C=C/c1ccc(F)cc1

conformer  shape                                                                                       relative energy (kJ/mol)
1          O1-C2-O3-H15 2°; O1-C2-C4-O5 -153°; C2-C4-O5-C6 70°; C4-O5-C6-C7 0°; C6-C7-C8-C9 -157°      0.00
2          O1-C2-O3-H15 -2°; O1-C2-C4-O5 -9°; C2-C4-O5-C6 -76°; C4-O5-C6-C7 2°; C6-C7-C8-C9 -152°      0.31
3          O1-C2-O3-H15 2°; O1-C2-C4-O5 15°; C2-C4-O5-C6 72°; C4-O5-C6-C7 2°; C6-C7-C8-C9 26°          0.52
4          O1-C2-O3-H15 -180°; O1-C2-C4-O5 179°; C2-C4-O5-C6 -178°; C4-O5-C6-C7 -1°; C6-C7-C8-C9 155°  1.05
5          O1-C2-O3-H15 0°; O1-C2-C4-O5 2°; C2-C4-O5-C6 178°; C4-O5-C6-C7 1°; C6-C7-C8-C9 -156°        2.23

## O=C(O)CO/C=C\c1ccc(F)cc1

conformer  shape                                                                                        relative energy (kJ/mol)
1          O1-C2-O3-H15 0°; O1-C2-C4-O5 -6°; C2-C4-O5-C6 73°; C4-O5-C6-C7 180°; C6-C7-C8-C9 2°          0.00
2          O1-C2-O3-H15 0°; O1-C2-C4-O5 7°; C2-C4-O5-C6 -75°; C4-O5-C6-C7 175°; C6-C7-C8-C9 178°        0.19
3          O1-C2-O3-H15 -180°; O1-C2-C4-O5 -172°; C2-C4-O5-C6 88°; C4-O5-C6-C7 -161°; C6-C7-C8-C9 168°  3.84

## C[S@@](=O)CC(=N)N

conformer  shape                                                                                    relative energy (kJ/mol)
1          C1-S2-C4-C5 -54°; S2-C4-C5-N6 119°; C4-C5-N7-H14 167°; hydrogen bond N7-H···O3 2.02 Å    0.00
2          C1-S2-C4-C5 -177°; S2-C4-C5-N6 -120°; C4-C5-N7-H14 -26°; hydrogen bond N7-H···O3 2.08 Å  6.15
3          C1-S2-C4-C5 -177°; S2-C4-C5-N6 -118°; C4-C5-N7-H14 -29°; hydrogen bond N7-H···O3 2.11 Å  8.03

## CCCOC(=O)/C=C/F

conformer  shape                                                                   relative energy (kJ/mol)
1          C1-C2-C3-O4 -64°; C2-C3-O4-C5 179°; C3-O4-C5-O6 0°; O4-C5-C7-C8 -180°   0.00
2          C1-C2-C3-O4 178°; C2-C3-O4-C5 83°; C3-O4-C5-O6 1°; O4-C5-C7-C8 -179°    0.23
3          C1-C2-C3-O4 180°; C2-C3-O4-C5 -180°; C3-O4-C5-O6 0°; O4-C5-C7-C8 -180°  0.45
4          C1-C2-C3-O4 60°; C2-C3-O4-C5 83°; C3-O4-C5-O6 1°; O4-C5-C7-C8 -179°     0.57
5          C1-C2-C3-O4 63°; C2-C3-O4-C5 -179°; C3-O4-C5-O6 0°; O4-C5-C7-C8 0°      1.93

## CS[C@@]12CSO[C@@H]1C[C@@H](CNc1cccnc1C(C)=O)[C@@H](O)S2

conformer  shape                                                                                                                                                                                                                                                               relative energy (kJ/mol)
1          C1-S2-C3-C4 62°; C8-C9-C10-N11 55°; C9-C10-N11-C12 -162°; C10-N11-C12-C13 2°; N16-C17-C18-C19 1°; S2 on C3 axial; C4 on C3 equatorial; O6 on C7 axial; C10 on C9 equatorial; O22 on C21 axial; hydrogen bond N11-H···O22 2.16 Å; hydrogen bond N11-H···O20 1.90 Å   0.00
2          C1-S2-C3-C4 57°; C8-C9-C10-N11 180°; C9-C10-N11-C12 72°; C10-N11-C12-C13 9°; N16-C17-C18-C19 1°; S2 on C3 axial; C4 on C3 equatorial; O6 on C7 axial; C10 on C9 equatorial; O22 on C21 axial; hydrogen bond N11-H···O20 1.86 Å                                      1.55
3          C1-S2-C3-C4 -74°; C8-C9-C10-N11 53°; C9-C10-N11-C12 -170°; C10-N11-C12-C13 5°; N16-C17-C18-C19 1°; S2 on C3 axial; C4 on C3 equatorial; O6 on C7 axial; C10 on C9 equatorial; O22 on C21 axial; hydrogen bond N11-H···O22 2.20 Å; hydrogen bond N11-H···O20 1.91 Å  5.73
4          C1-S2-C3-C4 56°; C8-C9-C10-N11 -175°; C9-C10-N11-C12 -172°; C10-N11-C12-C13 1°; N16-C17-C18-C19 1°; S2 on C3 axial; C4 on C3 equatorial; O6 on C7 axial; C10 on C9 equatorial; O22 on C21 axial; hydrogen bond N11-H···O20 1.85 Å                                   6.59
5          C1-S2-C3-C4 -66°; C8-C9-C10-N11 -68°; C9-C10-N11-C12 175°; C10-N11-C12-C13 -4°; N16-C17-C18-C19 -1°; hydrogen bond N11-H···O20 1.86 Å                                                                                                                               24.78

## CS[C@@]12CSO[C@@H]1C[C@H](CNc1cccnc1C(C)=O)[C@@H](O)S2

conformer  shape                                                                                                                                                                                                                       relative energy (kJ/mol)
1          C1-S2-C3-C4 -72°; C8-C9-C10-N11 50°; C9-C10-N11-C12 72°; C10-N11-C12-C13 10°; N16-C17-C18-C19 1°; S2 on C3 axial; C4 on C3 equatorial; O6 on C7 axial; C10 on C9 axial; O22 on C21 axial; hydrogen bond N11-H···O20 1.87 Å  0.00
2          C1-S2-C3-C4 63°; C8-C9-C10-N11 -180°; C9-C10-N11-C12 -64°; C10-N11-C12-C13 -24°; N16-C17-C18-C19 3°; hydrogen bond N11-H···O20 1.83 Å                                                                                       6.86
3          C1-S2-C3-C4 -66°; C8-C9-C10-N11 170°; C9-C10-N11-C12 176°; C10-N11-C12-C13 -6°; N16-C17-C18-C19 -2°; hydrogen bond N11-H···O20 1.86 Å                                                                                       13.93
4          C1-S2-C3-C4 -66°; C8-C9-C10-N11 52°; C9-C10-N11-C12 71°; C10-N11-C12-C13 11°; N16-C17-C18-C19 0°; hydrogen bond N11-H···O20 1.84 Å                                                                                          14.56
5          C1-S2-C3-C4 73°; C8-C9-C10-N11 48°; C9-C10-N11-C12 72°; C10-N11-C12-C13 11°; N16-C17-C18-C19 1°; S2 on C3 axial; C4 on C3 equatorial; O6 on C7 axial; C10 on C9 axial; O22 on C21 axial; hydrogen bond N11-H···O20 1.87 Å   16.76